**Enthalpies of isomers, calculated (isolated molecules, 298.15 K, ±0.2 kcal/mol)**

C6H13NO2S:

| isomer | ΔH relative to the lowest isomer listed (kcal/mol) |
| --- | --- |
| CO/C(CCO)=N\CSC | 2.8 |
| CO/C(CCO)=N/CSC | 0.0 |

C10H10F2O:

| isomer | ΔH relative to the lowest isomer listed (kcal/mol) |
| --- | --- |
| FC(F)[C@@H](c1ccccc1)[C@H]1CO1 | 0.0 |
| FC(F)[C@@H](c1ccccc1)[C@@H]1CO1 | 0.5 |

C8H15NO:

| isomer | ΔH relative to the lowest isomer listed (kcal/mol) |
| --- | --- |
| CC[C@@H]1CC[C@H]1NC(C)=O | 0.0 |
| CC[C@@H]1CC[C@@H]1NC(C)=O | 1.7 |

C9H13NO3:

| isomer | ΔH relative to the lowest isomer listed (kcal/mol) |
| --- | --- |
| O=C1NC(=O)[C@@H](C2CCC2)[C@H]1CO | 2.2 |
| O=C1NC(=O)[C@@H](C2CCC2)[C@@H]1CO | 0.0 |